**Bonds broken and formed (computed, gas phase, 298.15 K, bond dissociation enthalpies in kJ/mol, ±2 kJ/mol)**

[N-]=[N+]=NCC(=O)OCF + F -> [N-]=[N+]=NCF + O=COCF: ΔH 58.8 kJ/mol
  broken: C-C in [N-]=[N+]=NCC(=O)OCF 345.0, F-H in F 570.3
  formed: C-F in [N-]=[N+]=NCF 443.1, C-H in O=COCF 413.4